Calculated bond strengths (gas phase, 298.15 K, some bonds left out, ±0.6 kcal/mol):

CS(=O)(=O)C(=O)CC=O:

| bond | radicals formed | bond dissociation enthalpy (kcal/mol) |
| --- | --- | --- |
| C-S | [CH3] + O=CCC(=O)[S](=O)=O | 69.2 |
| C-S | C[S](=O)=O + O=[C]CC=O | 57.9 |
| C-C | [CH2]C(=O)S(C)(=O)=O + [CH]=O | 74.4 |
| C-H | [CH2]S(=O)(=O)C(=O)CC=O + [H] | 105.3 |
| C-H | CS(=O)(=O)C(=O)[CH]C=O + [H] | 90.6 |
| C-H | CS(=O)(=O)C(=O)C[C]=O + [H] | 89.6 |

CS(=O)(=O)C(=O)Cc1ccc(C(F)(F)F)cc1:

| bond | radicals formed | bond dissociation enthalpy (kcal/mol) |
| --- | --- | --- |
| C-S | [CH3] + O=C(Cc1ccc(C(F)(F)F)cc1)[S](=O)=O | 68.7 |
| C-S | C[S](=O)=O + O=[C]Cc1ccc(C(F)(F)F)cc1 | 59.1 |
| C-C | [CH2]C(=O)S(C)(=O)=O + FC(F)(F)c1cc[c]cc1 | 96.7 |
| C-C | CS(=O)(=O)C(=O)Cc1cc[c]cc1 + F[C](F)F | 110.5 |
| C-F | CS(=O)(=O)C(=O)Cc1ccc([C](F)F)cc1 + [F] | 119.0 |
| C-H | [CH2]S(=O)(=O)C(=O)Cc1ccc(C(F)(F)F)cc1 + [H] | 105.2 |
| C-H | CS(=O)(=O)C(=O)[CH]c1ccc(C(F)(F)F)cc1 + [H] | 83.4 |
| C-H | CS(=O)(=O)C(=O)Cc1[c]cc(C(F)(F)F)cc1 + [H] | 113.7 |
| C-H | CS(=O)(=O)C(=O)Cc1c[c]c(C(F)(F)F)cc1 + [H] | 114.3 |